# Computed conformers (isolated molecules, atoms numbered as in the SMILES, hydrogens last, ±0.4 kJ/mol)

## CC#C[C@@H](C[C@H]1CO1)N=O

conformer  shape                                                   ΔE (kJ/mol)
1          C3-C4-C5-C6 -63°; C4-C5-C6-C7 -143°; C3-C4-N9-O10 124°  0.00
2          C3-C4-C5-C6 -177°; C4-C5-C6-C7 90°; C3-C4-N9-O10 120°   3.92
3          C3-C4-C5-C6 -178°; C4-C5-C6-C7 90°; C3-C4-N9-O10 115°   3.96
4          C3-C4-C5-C6 57°; C4-C5-C6-C7 98°; C3-C4-N9-O10 129°     4.06
5          C3-C4-C5-C6 48°; C4-C5-C6-C7 -158°; C3-C4-N9-O10 115°   6.64

19
CC#C[C@@H](C[C@H]1CO1)N=O conformer 1, 0.00 kJ/mol
C -2.8536 -1.8661 1.2107
C -1.8991 -0.8019 0.9198
C -1.1044 0.0769 0.6940
C -0.1720 1.1593 0.4097
C 0.6533 0.9151 -0.8552
C 1.5269 -0.2938 -0.7097
C 2.8726 -0.3263 -1.2747
O 2.6736 -0.1223 0.1275
N -0.9918 2.4019 0.1379
O -0.6980 3.3200 0.8566
H -2.3675 -2.6757 1.7513
H -3.2736 -2.2703 0.2921
H -3.6694 -1.4888 1.8237
H 0.4783 1.3636 1.2613
H -0.0247 0.7890 -1.7008
H 1.2794 1.7893 -1.0382
H 1.0114 -1.2351 -0.5555
H 3.3215 -1.2748 -1.5379
H 3.2371 0.5400 -1.8126

19
CC#C[C@@H](C[C@H]1CO1)N=O conformer 2, 3.92 kJ/mol
C 2.8639 1.7243 2.2547
C 1.8873 1.2318 1.2896
C 1.0864 0.8207 0.4869
C 0.1027 0.3667 -0.4850
C -0.9795 -0.5102 0.1468
C -1.9519 -1.0251 -0.8753
C -1.7130 -2.2912 -1.5649
O -2.6714 -2.1997 -0.5064
N -0.5884 1.6025 -1.0227
O -0.4553 1.7335 -2.2111
H 2.6250 1.3768 3.2576
H 2.8721 2.8124 2.2626
H 3.8631 1.3775 1.9991
H 0.5778 -0.1351 -1.3306
H -0.5016 -1.3553 0.6410
H -1.5005 0.0702 0.9092
H -2.5606 -0.2835 -1.3815
H -2.1327 -2.4567 -2.5479
H -0.8233 -2.8596 -1.3221

19
CC#C[C@@H](C[C@H]1CO1)N=O conformer 3, 3.96 kJ/mol
C -3.6100 1.2904 1.2284
C -2.3057 0.6942 0.9616
C -1.2303 0.1982 0.7338
C 0.0898 -0.3681 0.4968
C 0.8364 0.3578 -0.6217
C 2.1826 -0.2499 -0.8903
C 2.3429 -1.3194 -1.8735
O 2.7345 0.0230 -2.1767
N 0.8820 -0.1643 1.7727
O 1.1737 -1.1983 2.3127
H -4.1724 1.4089 0.3044
H -3.4930 2.2715 1.6840
H -4.1887 0.6644 1.9045
H 0.0373 -1.4436 0.3150
H 0.2370 0.3129 -1.5305
H 0.9435 1.4075 -0.3456
H 2.9083 -0.1936 -0.0854
H 3.1601 -2.0215 -1.7759
H 1.4721 -1.6701 -2.4143

19
CC#C[C@@H](C[C@H]1CO1)N=O conformer 4, 4.06 kJ/mol
C 3.4791 0.7060 0.4805
C 2.2141 0.3017 -0.1231
C 1.1718 -0.0379 -0.6265
C -0.0943 -0.4153 -1.2408
C -1.0431 -1.1363 -0.2772
C -1.3500 -0.3460 0.9624
C -2.5761 0.4348 1.0802
O -2.4490 -0.8347 1.7323
N -0.7904 0.8543 -1.6831
O -1.1419 0.8066 -2.8330
H 4.2792 0.0341 0.1765
H 3.4114 0.6894 1.5662
H 3.7433 1.7143 0.1688
H 0.0655 -1.0220 -2.1332
H -1.9740 -1.3657 -0.7978
H -0.5772 -2.0820 0.0023
H -0.4938 -0.0419 1.5537
H -2.6056 1.2884 1.7437
H -3.2689 0.4522 0.2482

## O/N=C(\CCc1ccccc1)C(F)F

conformer  shape                                                                                      ΔE (kJ/mol)
1          H15-O1-N2-C3 178°; N2-C3-C4-C5 79°; C3-C4-C5-C6 180°; C4-C5-C6-C7 88°; N2-C3-C12-F13 120°  0.00
2          H15-O1-N2-C3 178°; N2-C3-C4-C5 -97°; C3-C4-C5-C6 59°; C4-C5-C6-C7 84°; N2-C3-C12-F13 119°  2.00
3          H15-O1-N2-C3 178°; N2-C3-C4-C5 69°; C3-C4-C5-C6 58°; C4-C5-C6-C7 -94°; N2-C3-C12-F13 116°  3.11

## O=C(NB(O)O)Nc1ccc(Cl)cc1

conformer  shape                                                                                                                      ΔE (kJ/mol)
1          O1-C2-N3-B4 -1°; C2-N3-B4-O5 180°; N3-B4-O5-H16 -180°; N3-B4-O6-H17 1°; O1-C2-N7-C8 -178°; hydrogen bond O6-H···O1 1.85 Å  0.00
2          O1-C2-N3-B4 -179°; C2-N3-B4-O5 -1°; N3-B4-O5-H16 180°; N3-B4-O6-H17 0°; O1-C2-N7-C8 1°; hydrogen bond N7-H···O5 1.92 Å     12.14
3          O1-C2-N3-B4 179°; C2-N3-B4-O5 1°; N3-B4-O5-H16 -179°; N3-B4-O6-H17 -179°; O1-C2-N7-C8 -1°; hydrogen bond N7-H···O5 1.94 Å  19.49

## CSC(=O)CC(=O)F

conformer  shape                                                 ΔE (kJ/mol)
1          C1-S2-C3-O4 3°; S2-C3-C5-C6 97°; C3-C5-C6-O7 -5°      0.00
2          C1-S2-C3-O4 2°; S2-C3-C5-C6 -157°; C3-C5-C6-O7 -115°  0.08
3          C1-S2-C3-O4 2°; S2-C3-C5-C6 -147°; C3-C5-C6-O7 -118°  0.17

13
CSC(=O)CC(=O)F conformer 1, 0.00 kJ/mol
C -1.9349 -1.0792 -1.3388
S -0.4772 -1.3845 -0.3343
C -0.2746 0.2281 0.3340
O -1.0260 1.1465 0.1234
C 0.9551 0.3724 1.2081
C 2.0968 0.9609 0.4315
O 2.1578 1.2232 -0.7165
F 3.1473 1.1699 1.2509
H -1.7180 -0.3098 -2.0730
H -2.7599 -0.7645 -0.7078
H -2.1735 -2.0165 -1.8331
H 0.7245 1.0375 2.0388
H 1.2828 -0.5839 1.6168

13
CSC(=O)CC(=O)F conformer 2, 0.08 kJ/mol
C -1.4639 -2.1501 0.4566
S 0.0193 -1.6225 -0.4111
C -0.0742 0.0995 -0.0621
O -0.9316 0.6016 0.6196
C 1.0174 0.9113 -0.7423
C 1.2410 2.2022 -0.0128
O 1.0495 3.3021 -0.3947
F 1.7428 1.9684 1.2144
H -2.3328 -1.6515 0.0391
H -1.3754 -1.9145 1.5119
H -1.5403 -3.2241 0.3138
H 0.7023 1.1349 -1.7591
H 1.9460 0.3426 -0.7735

13
CSC(=O)CC(=O)F conformer 3, 0.17 kJ/mol
C -0.3546 -0.5434 2.5511
S -1.0648 0.4030 1.1979
C 0.1737 0.0978 -0.0122
O 1.1387 -0.6004 0.1723
C -0.0635 0.8344 -1.3220
C 0.4419 0.0204 -2.4758
O 1.2976 0.2845 -3.2436
F -0.2485 -1.1332 -2.5721
H 0.5933 -0.1087 2.8514
H -0.2056 -1.5713 2.2369
H -1.0671 -0.4970 3.3696
H -1.1245 1.0399 -1.4593
H 0.4836 1.7740 -1.2943

## CP(C)/C(CC#N)=N\O

conformer  shape                                                  ΔE (kJ/mol)
1          C1-P2-C4-C5 9°; P2-C4-C5-C6 -76°; C4-N8-O9-H18 -176°   0.00
2          C1-P2-C4-C5 120°; P2-C4-C5-C6 60°; C4-N8-O9-H18 -176°  1.62
3          C1-P2-C4-C5 19°; P2-C4-C5-C6 174°; C4-N8-O9-H18 -176°  7.41
4          C1-P2-C4-C5 137°; P2-C4-C5-C6 63°; C4-N8-O9-H18 -180°  11.20
5          C1-P2-C4-C5 20°; P2-C4-C5-C6 60°; C4-N8-O9-H18 10°     14.55

18
CP(C)/C(CC#N)=N\O conformer 1, 0.00 kJ/mol
C 0.7276 -1.7168 -0.7430
P -0.5713 -0.4638 -1.0896
C -1.7960 -0.9342 0.1982
C 0.1478 1.0277 -0.2894
C 1.5560 1.0910 0.2564
C 1.6662 0.3721 1.5282
N 1.7268 -0.2052 2.5279
N -0.4735 2.1457 -0.2090
O -1.7729 2.0440 -0.7159
H 0.3308 -2.6742 -1.0809
H 1.6194 -1.5142 -1.3347
H 0.9940 -1.8052 0.3086
H -2.2183 -1.8997 -0.0785
H -2.5944 -0.1974 0.2187
H -1.3407 -1.0114 1.1846
H 2.2688 0.6594 -0.4456
H 1.8204 2.1345 0.4193
H -2.0908 2.9478 -0.6554

18
CP(C)/C(CC#N)=N\O conformer 2, 1.62 kJ/mol
C 2.0538 -0.5967 0.5399
P 0.2772 -1.0589 0.4259
C 0.1804 -1.3211 -1.3914
C -0.5035 0.6018 0.5550
C -1.3761 1.1842 -0.5334
C -2.5510 0.3539 -0.8078
N -3.4673 -0.3140 -1.0320
N -0.4462 1.3414 1.5998
O 0.3551 0.7656 2.5915
H 2.6336 -1.4668 0.2324
H 2.3039 0.2415 -0.1092
H 2.3070 -0.3495 1.5658
H -0.8505 -1.4687 -1.7071
H 0.6318 -0.5134 -1.9679
H 0.7246 -2.2404 -1.6066
H -1.7079 2.1712 -0.2155
H -0.8165 1.2915 -1.4625
H 0.2516 1.3784 3.3231

18
CP(C)/C(CC#N)=N\O conformer 3, 7.41 kJ/mol
C 0.5061 0.0166 2.0504
P 0.0457 -1.1426 0.6975
C -1.7819 -1.0130 0.8380
C 0.3509 -0.0766 -0.7697
C 1.2251 1.1497 -0.6575
C 1.4801 1.8136 -1.9357
N 1.7108 2.3776 -2.9173
N -0.0498 -0.3643 -1.9498
O -0.8199 -1.5323 -1.9578
H 0.2511 -0.4770 2.9879
H 1.5795 0.1976 2.0620
H -0.0250 0.9676 2.0094
H -2.0650 -1.4182 1.8093
H -2.2516 -1.6046 0.0588
H -2.1265 0.0182 0.7691
H 0.7698 1.8739 0.0187
H 2.1859 0.8755 -0.2185
H -0.9851 -1.6618 -2.8948

18
CP(C)/C(CC#N)=N\O conformer 4, 11.20 kJ/mol
C -1.7571 -0.8130 -1.1483
P -0.8907 0.5863 -0.3358
C -1.3070 0.2994 1.4285
C 0.8769 0.0194 -0.3311
C 1.9005 1.0718 -0.7048
C 1.8850 2.1649 0.2710
N 1.8522 3.0027 1.0668
N 1.4082 -1.1086 -0.0408
O 0.4788 -2.0773 0.3363
H -2.8097 -0.5372 -1.2125
H -1.3830 -0.9288 -2.1645
H -1.6537 -1.7523 -0.6153
H -1.0940 -0.7193 1.7423
H -2.3680 0.5103 1.5604
H -0.7453 1.0016 2.0425
H 2.8926 0.6250 -0.7279
H 1.6731 1.4892 -1.6859
H 1.0411 -2.8339 0.5190

## COC(=O)[C@@H]1O[C@H]1c1ccco1

conformer  shape                                                 ΔE (kJ/mol)
1          C1-O2-C3-O4 1°; O2-C3-C5-O6 -150°; O6-C7-C8-C9 -130°  0.00
2          C1-O2-C3-O4 1°; O2-C3-C5-O6 28°; O6-C7-C8-C9 -131°    1.15
3          C1-O2-C3-O4 1°; O2-C3-C5-O6 -152°; O6-C7-C8-C9 8°     2.46